Dissociation curves, calculated (isolated molecules, molecules kept rigid in the shapes that they have in contact, zero with the same shapes far apart, from a machine-learned potential, ±0.4 kJ/mol):

Br[C@@H]1CCN=N1 and benzene (c1ccccc1), N···C

distance (Å)  interaction energy (kJ/mol)
2.91          -11.7
3.11          -21.0
3.31          -23.1
3.51          -21.9
3.71          -19.4
4.01          -15.2
4.31          -11.7
4.81          -7.4
5.31          -4.8
6.31          -2.2
7.31          -1.2
9.31          -0.4

acetate (CC(=O)[O-]) and hydrogen peroxide (OO), O···H

distance (Å)  interaction energy (kJ/mol)
1.33          -86.9
1.53          -142.7
1.73          -154.9
1.93          -148.4
2.13          -134.7
2.43          -112.2
2.73          -92.4
3.23          -67.7
3.73          -51.3
4.73          -32.2
5.73          -21.8
7.73          -11.9

formate (O=C[O-]) and benzonitrile (N#Cc1ccccc1), O···H

distance (Å)  interaction energy (kJ/mol)
1.69          -52.8
1.89          -75.3
2.09          -80.3
2.29          -77.5
2.49          -71.6
2.79          -61.5
3.09          -52.3
3.59          -40.3
4.09          -31.9
5.09          -21.1
6.09          -15.0
8.09          -9.2

ClCC[C@@H]1CO1 and N-methylacetamide (CNC(C)=O), O···H

distance (Å)  interaction energy (kJ/mol)
1.64          -13.6
1.84          -26.2
2.04          -29.0
2.24          -27.5
2.44          -24.5
2.74          -19.3
3.04          -14.9
3.54          -9.6
4.04          -6.3
5.04          -3.1
6.04          -1.8
8.04          -0.8

chloromethane (CCl) and carbon dioxide (O=C=O), Cl···C

distance (Å)  interaction energy (kJ/mol)
2.84          -2.6
3.04          -9.0
3.24          -10.3
3.44          -9.6
3.64          -8.2
3.94          -6.0
4.24          -4.2
4.74          -2.4
5.24          -1.4
6.24          -0.6
7.24          -0.3
9.24          -0.1

C/C=C/CCO and acetic acid (CC(=O)O), O···H

distance (Å)  interaction energy (kJ/mol)
1.37          -12.1
1.57          -38.4
1.77          -43.9
1.97          -41.0
2.17          -35.5
2.47          -26.9
2.77          -20.0
3.27          -12.3
3.77          -7.8
4.77          -3.4
5.77          -1.5
7.77          -0.4